Reaction energies, computed (gas phase, 298.15 K, ±0.4 kcal/mol)

reaction: type, ΔH (kcal/mol), Gibbs energy of reaction (kcal/mol), log10 K
- C=N + [H][H] → CN: hydrogenation of the C=N bond, -26.0, -17.6, 12.9
- CC#CC=N + C → C#CC=N + CC: exchange of groups with methane, 8.1, 8.5, -6.2
- CC#CC=N + [H][H] → CC#CCN: hydrogenation of the C=N bond, -22.3, -13.8, 10.1
- CC(=O)CC=N + C → C=N + CCC(C)=O: exchange of groups with methane, 7.1, 5.5, -4.0
- CC(=O)CC=N + C → CC=O + CCC=N: exchange of groups with methane, 9.0, 7.8, -5.7